Conformers, calculated (isolated molecules, atoms numbered as in the SMILES, hydrogens last, machine-learned potential, ±0.4 kJ/mol)

**C[S@@](=O)[C@H](Br)CC(C)(C)C**

conformer  shape                                                     ΔE (kJ/mol)
1          C1-S2-C4-Br5 69°; S2-C4-C6-C7 -141°; C4-C6-C7-C8 -57°     0.0
2          C1-S2-C4-Br5 -56°; S2-C4-C6-C7 -145°; C4-C6-C7-C8 -57°    9.6
3          C1-S2-C4-Br5 -57°; S2-C4-C6-C7 -91°; C4-C6-C7-C8 58°      10.4
4          C1-S2-C4-Br5 79°; S2-C4-C6-C7 -70°; C4-C6-C7-C8 -157°     11.0
5          C1-S2-C4-Br5 -163°; S2-C4-C6-C7 -144°; C4-C6-C7-C8 -176°  15.6

**C(=C/[C@@H]1CCNC1)/NC[C@H]1CCCCN1**

conformer  shape                                                                                                    ΔE (kJ/mol)
1          C1-C2-C3-C4 -143°; C2-C1-N8-C9 146°; C1-N8-C9-C10 160°; N8-C9-C10-C11 176°; C9 on C10 equatorial         0.0
2          C1-C2-C3-C4 -126°; C2-C1-N8-C9 16°; C1-N8-C9-C10 -92°; N8-C9-C10-C11 175°; C9 on C10 equatorial          10.1
3          C1-C2-C3-C4 54°; C2-C1-N8-C9 -149°; C1-N8-C9-C10 -164°; N8-C9-C10-C11 67°; C9 on C10 equatorial          11.2
4          C1-C2-C3-C4 -134°; C2-C1-N8-C9 145°; C1-N8-C9-C10 166°; N8-C9-C10-C11 176°; C9 on C10 axial              11.8
5          C1-C2-C3-C4 69°; C2-C1-N8-C9 -152°; C1-N8-C9-C10 71°; N8-C9-C10-C11 65°; hydrogen bond N8-H···N6 2.04 Å  18.4

**CCO[C@@H]1CCC[C@@H](NCC[Si@@](C)(CC=O)c2coc(C)n2)C1**

conformer  shape                                                                                                                                  ΔE (kJ/mol)
1          C1-C2-O3-C4 170°; C2-O3-C4-C5 -173°; C7-C8-N9-C10 59°; C8-N9-C10-C11 -172°; N9-C10-C11-Si12 -44°; O3 on C4 axial; N9 on C8 equatorial  0.0
2          C1-C2-O3-C4 72°; C2-O3-C4-C5 -110°; C7-C8-N9-C10 -162°; C8-N9-C10-C11 82°; N9-C10-C11-Si12 -162°; O3 on C4 axial; N9 on C8 equatorial  5.7
3          C1-C2-O3-C4 -84°; C2-O3-C4-C5 -85°; C7-C8-N9-C10 -74°; C8-N9-C10-C11 180°; N9-C10-C11-Si12 -56°; O3 on C4 axial; N9 on C8 equatorial   6.4
4          C1-C2-O3-C4 169°; C2-O3-C4-C5 -172°; C7-C8-N9-C10 57°; C8-N9-C10-C11 179°; N9-C10-C11-Si12 -172°; O3 on C4 axial; N9 on C8 equatorial  9.7
5          C1-C2-O3-C4 73°; C2-O3-C4-C5 -113°; C7-C8-N9-C10 178°; C8-N9-C10-C11 64°; N9-C10-C11-Si12 177°; O3 on C4 axial; N9 on C8 equatorial    15.0

**CCO[C@@H]1CCC[C@H](NCC[Si@@](C)(CC=O)c2coc(C)n2)C1**

conformer  shape                                                                                                                                                                       ΔE (kJ/mol)
1          C1-C2-O3-C4 -171°; C2-O3-C4-C5 -70°; C7-C8-N9-C10 80°; C8-N9-C10-C11 -175°; N9-C10-C11-Si12 70°; O3 on C4 equatorial; N9 on C8 equatorial                                   0.0
2          C1-C2-O3-C4 85°; C2-O3-C4-C5 -153°; C7-C8-N9-C10 172°; C8-N9-C10-C11 -165°; N9-C10-C11-Si12 65°; O3 on C4 equatorial; N9 on C8 equatorial                                   6.4
3          C1-C2-O3-C4 -172°; C2-O3-C4-C5 -72°; C7-C8-N9-C10 -48°; C8-N9-C10-C11 -164°; N9-C10-C11-Si12 67°; O3 on C4 equatorial; N9 on C8 equatorial                                  7.1
4          C1-C2-O3-C4 -172°; C2-O3-C4-C5 -71°; C7-C8-N9-C10 71°; C8-N9-C10-C11 -169°; N9-C10-C11-Si12 95°; O3 on C4 equatorial; N9 on C8 equatorial; hydrogen bond N9-H···O16 2.16 Å  8.6
5          C1-C2-O3-C4 -174°; C2-O3-C4-C5 69°; C7-C8-N9-C10 174°; C8-N9-C10-C11 -178°; N9-C10-C11-Si12 -179°; O3 on C4 equatorial; N9 on C8 equatorial                                 17.6